**Computed bonds broken and formed (gas phase, 298.15 K, bond dissociation enthalpies in kJ/mol, from a machine-learned potential, ±2 kJ/mol)**

FC(F)C1CCCOC1 + CCl → CC1(C(F)F)CCCOC1 + Cl
Broken: C-H in FC(F)C1CCCOC1 418, C-Cl in CCl 350
Formed: C-C in CC1(C(F)F)CCCOC1 380, H-Cl in Cl 431
ΔH = 768 - 811 = -43 kJ/mol

NC(=O)COB(O)O + C → CB(O)O + NC(=O)CO
Broken: B-O in NC(=O)COB(O)O 565, C-H in C 438
Formed: B-C in CB(O)O 441, O-H in NC(=O)CO 442
ΔH = 1003 - 883 = 120 kJ/mol

FCC1CN1 + ClCl → Cl + FCC1(Cl)CN1
Broken: H-C in FCC1CN1 433, Cl-Cl in ClCl 242
Formed: H-Cl in Cl 431, C-Cl in FCC1(Cl)CN1 370
ΔH = 675 - 801 = -126 kJ/mol